Reaction energies, calculated (gas phase, 298.15 K, ±0.6 kcal/mol)

reaction,type,ΔH (kcal/mol)
C=CC(C=O)c1cccs1 + O = CC(O)C(C=O)c1cccs1,addition of water to the C=C bond,-16.0
C=CC(C=O)c1cccs1 + ClCl = C=CC(Cl)(C=O)c1cccs1 + Cl,chlorination of a saturated carbon,-27.7
C=CC(C=O)c1cccs1 + C = C=CC(C)c1cccs1 + C=O,exchange of groups with methane,9.0
C=CC(C=O)c1cccs1 + Cl = O=CC(CCCl)c1cccs1,addition of hydrogen chloride to the C=C bond,-17.6
N#CCOCC(=O)O = COCC#N + O=C=O,loss of carbon dioxide,-7.5
N#CCOCC(=O)O + ClCl = N#CC(Cl)OCC(=O)O + Cl,chlorination of a saturated carbon,-26.0
N#CCOCC(=O)O + CO = COC(=O)COCC#N + O,esterification with methanol,-5.3
N#CCOCC(=O)O + ClCl = N#CCOC(Cl)C(=O)O + Cl,chlorination of a saturated carbon,-25.7
N#CCC(=O)C(=O)Oc1ccccc1 + ClCl = N#CCC(=O)C(=O)Oc1ccccc1Cl + Cl,chlorination of the aromatic ring,-28.0
N#CCC(=O)C(=O)Oc1ccccc1 + O[N+](=O)[O-] = N#CCC(=O)C(=O)Oc1ccccc1[N+](=O)[O-] + O,nitration of the aromatic ring with nitric acid,-25.7
N#CCC(=O)C(=O)Oc1ccccc1 + NO = N#CCC(=NO)C(=O)Oc1ccccc1 + O,oxime formation,-15.3
N#CCC(=O)C(=O)Oc1ccccc1 + O = N#CCC(=O)C(=O)O + Oc1ccccc1,hydrolysis of the C(=O)-O bond,-3.3